Calculated conformers of COC(CN(C)C)OC (gas phase, atoms numbered as in the SMILES, hydrogens last, ±0.4 kJ/mol):

conformer	shape	energy above the lowest (kJ/mol)
1	C1-O2-C3-C4 -61°; O2-C3-C4-N5 -72°; C3-C4-N5-C6 77°; O2-C3-O8-C9 61°	0.0
2	C1-O2-C3-C4 -60°; O2-C3-C4-N5 -148°; C3-C4-N5-C6 168°; O2-C3-O8-C9 65°	0.6
3	C1-O2-C3-C4 -111°; O2-C3-C4-N5 62°; C3-C4-N5-C6 -92°; O2-C3-O8-C9 -65°	4.0
4	C1-O2-C3-C4 -87°; O2-C3-C4-N5 153°; C3-C4-N5-C6 71°; O2-C3-O8-C9 -67°	4.3
5	C1-O2-C3-C4 -170°; O2-C3-C4-N5 79°; C3-C4-N5-C6 -66°; O2-C3-O8-C9 63°	5.1